Computed conformers of CC(C)(C)c1ccsc1 (isolated molecules, atoms numbered as in the SMILES, hydrogens last, from a machine-learned potential, ±0.1 kcal/mol)

conformer: shape | energy above the lowest (kcal/mol)
1: C1-C2-C5-C6 -179° | 0.00
2: C1-C2-C5-C6 0° | 1.15